# Computed heats of reaction (gas phase, 298.15 K, ±0.7 kcal/mol)

reaction: heat of reaction (kcal/mol)
CC(=O)Nc1coc(Cc2ccccc2)n1 + ClCl (chlorine) → O=C(CCl)Nc1coc(Cc2ccccc2)n1 + Cl (hydrogen chloride): -26.4
CC(=O)Nc1coc(Cc2ccccc2)n1 + ClCl (chlorine) → CC(=O)Nc1coc(Cc2cccc(Cl)c2)n1 + Cl (hydrogen chloride): -29.4
CC(C)CC(=O)NCCO + ClCl (chlorine) → CC(C)(Cl)CC(=O)NCCO + Cl (hydrogen chloride): -33.2
CC(C)CC(=O)NCCO + C (methane) → CCO (ethanol) + CNC(=O)CC(C)C: 6.5
CSCC#CCC(N)=O + C (methane) → CCC#CCSC + NC=O (formamide): 9.7
CSCC#CCC(N)=O + C (methane) → CC#CCC(N)=O + CSC (dimethyl sulfide): 2.5